Tautomers (calculated, isolated molecules, 298.15 K, ±0.4 kcal/mol)

| tautomer A | tautomer B | ΔH (A to B) (kcal/mol) | ΔG (A to B) (kcal/mol) | B at equilibrium (%) |
| --- | --- | --- | --- | --- |
| CC(CCO)C(=N)O | CC(CCO)C(N)=O | -12.5 | -11.8 | >99 |
| CC(CCO)=C(N)O | CC(CCO)C(N)=O | -21.5 | -21.0 | >99 |
| CC(CCO)=[N+]([O-])O | CC(CCO)[N+](=O)[O-] | -10.6 | -10.6 | >99 |